Proton affinities, computed (gas phase, 298.15 K, machine-learned potential, ±0.5 kcal/mol):

**Nc1cccnc1F**

| ion formed | atom | proton affinity (kcal/mol) |
| --- | --- | --- |
| Nc1ccc[nH+]c1F | N | 216.7 |
| [NH3+]c1cccnc1F | N | 200.3 |

**O=C(O)OC1CCCC1**

| ion formed | atom | proton affinity (kcal/mol) |
| --- | --- | --- |
| OC(=[OH+])OC1CCCC1 | O | 197.8 |
| O=C(O)[OH+]C1CCCC1 | O | 178.8 |

**CCC(CC1CC1)=NC**

| ion formed | atom | proton affinity (kcal/mol) |
| --- | --- | --- |
| CCC(CC1CC1)=[NH+]C | N | 236.0 |

**CCC(N)C(=O)NCO**

| ion formed | atom | proton affinity (kcal/mol) |
| --- | --- | --- |
| CCC([NH3+])C(=O)NCO | N | 220.7 |
| CCC(N)C(=[OH+])NCO | O | 217.8 |